**Computed reaction energies (isolated molecules, 298.15 K, ±3 kJ/mol)**

reaction	type	heat of reaction (kJ/mol)	ΔG (kJ/mol)	log10 K
CC(=O)Oc1ccnc(C2CC2)c1 + [H][H] (hydrogen) = CCCc1cc(OC(C)=O)ccn1	opening of the three-membered ring with hydrogen	-143.2	-112.3	19.7
CSSCCF + C (methane) = CCSSC + CF (fluoromethane)	exchange of groups with methane	22.0	17.2	-3.0